Calculated vibrations (isolated molecules, harmonic)

O=C(O)[C@]1(F)CCc2snnc2C1, C7H7FN2O2S:

Harmonic vibrations (cm^-1): 46, 60, 132, 156, 203, 240, 282, 319, 340, 368, 409, 494, 525, 531, 544, 626, 640, 656, 681, 707, 749, 765, 838, 881, 932, 971, 998, 1031, 1078, 1106, 1152, 1192, 1224, 1244, 1268, 1294, 1294, 1305, 1362, 1387, 1402, 1424, 1474, 1485, 1492, 1570, 1848, 3058, 3064, 3066, 3104, 3113, 3122, 3764
Zero-point energy: 377 kJ/mol
Entropy at 298.15 K (vibrations below 60 cm^-1 counted as 60): 433.1 J/(mol K)
Rotational constants (GHz): 1.819, 0.426, 0.398

CN(/C=C/c1ccc(Cl)cc1)C[N+](=O)[O-], C10H11ClN2O2:

Harmonic vibrations (cm^-1): 26, 32, 39, 66, 88, 146, 164, 206, 242, 249, 264, 320, 348, 374, 415, 426, 451, 498, 526, 560, 569, 644, 680, 719, 726, 811, 835, 854, 869, 874, 919, 950, 962, 978, 1031, 1033, 1120, 1122, 1127, 1152, 1199, 1222, 1256, 1277, 1309, 1330, 1340, 1347, 1398, 1404, 1417, 1438, 1460, 1485, 1493, 1527, 1536, 1612, 1624, 1644, 1707, 3026, 3099, 3101, 3137, 3166, 3170, 3180, 3185, 3186, 3211, 3212
Zero-point energy: 527 kJ/mol
Entropy at 298.15 K (vibrations below 60 cm^-1 counted as 60): 506.4 J/(mol K)
Rotational constants (GHz): 1.460, 0.174, 0.169

COC(CF)(C[Si](C)(C)C)OC, C8H19FO2Si:

Harmonic vibrations (cm^-1): 58, 63, 105, 107, 124, 142, 148, 158, 165, 171, 175, 185, 196, 204, 225, 247, 253, 293, 324, 350, 396, 439, 547, 612, 640, 683, 686, 699, 716, 723, 782, 793, 822, 867, 874, 886, 951, 993, 1044, 1083, 1117, 1143, 1183, 1187, 1203, 1216, 1227, 1251, 1286, 1287, 1294, 1310, 1332, 1414, 1447, 1455, 1460, 1464, 1468, 1469, 1474, 1477, 1482, 1505, 1508, 1512, 1522, 1529, 3022, 3024, 3027, 3029, 3030, 3032, 3076, 3079, 3099, 3100, 3101, 3105, 3108, 3111, 3133, 3136, 3141, 3143, 3146
Zero-point energy: 693 kJ/mol
Entropy at 298.15 K (vibrations below 60 cm^-1 counted as 60): 542.2 J/(mol K)
Rotational constants (GHz): 1.101, 0.569, 0.505

COC(=O)/C=C/C(=O)CC(=O)O, C7H8O5:

Harmonic vibrations (cm^-1): 18, 39, 65, 72, 91, 136, 154, 198, 230, 236, 312, 360, 403, 458, 487, 609, 631, 696, 723, 783, 838, 882, 891, 918, 967, 983, 1013, 1037, 1099, 1186, 1208, 1219, 1233, 1277, 1311, 1338, 1384, 1422, 1461, 1479, 1497, 1506, 1690, 1739, 1786, 1840, 3047, 3070, 3102, 3154, 3190, 3191, 3212, 3496
Zero-point energy: 391 kJ/mol
Entropy at 298.15 K (vibrations below 60 cm^-1 counted as 60): 472.4 J/(mol K)
Rotational constants (GHz): 3.696, 0.297, 0.276